## Computed conformers (isolated molecules, atoms numbered as in the SMILES, hydrogens last, ±0.1 kcal/mol)

### C[Si](C)(C)Nc1ccc([Si](C)(C)C)cn1

conformer	shape	ΔE (kcal/mol)
1	C1-Si2-N5-C6 -178°; Si2-N5-C6-C7 178°; C8-C9-Si10-C11 50°	0.00
2	C1-Si2-N5-C6 -61°; Si2-N5-C6-C7 178°; C8-C9-Si10-C11 -20°	0.18
3	C1-Si2-N5-C6 -61°; Si2-N5-C6-C7 1°; C8-C9-Si10-C11 -50°	1.66
4	C1-Si2-N5-C6 -180°; Si2-N5-C6-C7 0°; C8-C9-Si10-C11 2°	1.75
5	C1-Si2-N5-C6 179°; Si2-N5-C6-C7 2°; C8-C9-Si10-C11 -32°	1.80

### C=C(C)/C=C/[C@H]([SiH3])C=O

conformer	shape	ΔE (kcal/mol)
1	C1-C2-C4-C5 179°; C4-C5-C6-Si7 -91°; C5-C6-C8-O9 20°	0.00
2	C1-C2-C4-C5 -180°; C4-C5-C6-Si7 -102°; C5-C6-C8-O9 -149°	0.83
3	C1-C2-C4-C5 180°; C4-C5-C6-Si7 67°; C5-C6-C8-O9 -155°	1.41
4	C1-C2-C4-C5 -180°; C4-C5-C6-Si7 90°; C5-C6-C8-O9 133°	1.56

### COC(=O)NC(=S)NN

conformer	shape	ΔE (kcal/mol)
1	C1-O2-C3-O4 0°; O2-C3-N5-C6 -180°; C3-N5-C6-S7 180°; N5-C6-N8-N9 180°; C6-N8-N9-H15 -55°; hydrogen bond N8-H···O4 1.92 Å	0.00
2	C1-O2-C3-O4 0°; O2-C3-N5-C6 0°; C3-N5-C6-S7 -180°; N5-C6-N8-N9 -179°; C6-N8-N9-H15 54°	4.32
3	C1-O2-C3-O4 180°; O2-C3-N5-C6 179°; C3-N5-C6-S7 -179°; N5-C6-N8-N9 -179°; C6-N8-N9-H15 -60°; hydrogen bond N8-H···O4 1.88 Å	7.25

### NCC#Cc1ccccc1

conformer	shape	ΔE (kcal/mol)
1	H11-N1-C2-C3 58°	0.00
2	H11-N1-C2-C3 -59°	1.45

### O=C(Nc1cnccn1)[C@H]1CSCC[C@H]2CCCNCC[C@H]21

conformer	shape	ΔE (kcal/mol)
1	O1-C2-N3-C4 -4°; C2-N3-C4-C5 3°; O1-C2-C10-C11 -21°	0.00
2	O1-C2-N3-C4 10°; C2-N3-C4-C5 -9°; O1-C2-C10-C11 118°	2.25
3	O1-C2-N3-C4 -4°; C2-N3-C4-C5 2°; O1-C2-C10-C11 -39°	2.33
4	O1-C2-N3-C4 -174°; C2-N3-C4-C5 147°; O1-C2-C10-C11 -21°	3.04
5	O1-C2-N3-C4 173°; C2-N3-C4-C5 176°; O1-C2-C10-C11 -19°	3.29

### O=C(Nc1cnccn1)[C@H]1CSCC[C@@H]2CCCNCC[C@@H]21

conformer	shape	ΔE (kcal/mol)
1	O1-C2-N3-C4 0°; C2-N3-C4-C5 -3°; O1-C2-C10-C11 -47°	0.00
2	O1-C2-N3-C4 0°; C2-N3-C4-C5 4°; O1-C2-C10-C11 119°	1.12
3	O1-C2-N3-C4 3°; C2-N3-C4-C5 -5°; O1-C2-C10-C11 -91°	1.43
4	O1-C2-N3-C4 4°; C2-N3-C4-C5 -4°; O1-C2-C10-C11 -86°	1.79
5	O1-C2-N3-C4 1°; C2-N3-C4-C5 -4°; O1-C2-C10-C11 125°	3.41